Calculated reaction thermochemistry (isolated molecules, 298.15 K, ±0.6 kcal/mol)

reaction	heat of reaction (kcal/mol)
CC#CCSCCOCCl + Cl (hydrogen chloride) ⇌ CC#CCSCCOC + ClCl (chlorine)	31.9
CC=CCSCCOC ⇌ CC#CCSCCOC + [H][H] (hydrogen)	40.7
C#CCSCCOC + CC (ethane) ⇌ CC#CCSCCOC + C (methane)	-6.9
CC#CCSCC + COC (dimethyl ether) ⇌ CC#CCSCCOC + C (methane)	-5.5
CC(N)(N)O + Br (hydrogen bromide) ⇌ CC(N)(O)Br + N (ammonia)	-0.2
NC(O)(Br)CCl + Cl (hydrogen chloride) ⇌ CC(N)(O)Br + ClCl (chlorine)	26.0
C=C(N)Br + O (water) ⇌ CC(N)(O)Br	-19.3
CC(N)(O)Cl + Br (hydrogen bromide) ⇌ CC(N)(O)Br + Cl (hydrogen chloride)	-1.6
C=C (ethylene) + Cc1cnns1 ⇌ C=Cc1cnns1 + C (methane)	-6.6
CC(O)c1cnns1 ⇌ C=Cc1cnns1 + O (water)	9.0
CCc1cnns1 ⇌ C=Cc1cnns1 + [H][H] (hydrogen)	28.6
C1=CCC(c2cnns2)CC1 ⇌ C=Cc1cnns1 + C=CC=C (1,3-butadiene)	38.3
CCc1csc(Cl)c1CC + Cl (hydrogen chloride) ⇌ CCc1cscc1CC + ClCl (chlorine)	26.8
CCc1csc([N+](=O)[O-])c1CC + O (water) ⇌ CCc1cscc1CC + O[N+](=O)[O-] (nitric acid)	27.6
CCc1cscc1C(C)Cl + Cl (hydrogen chloride) ⇌ CCc1cscc1CC + ClCl (chlorine)	30.7
CC (ethane) + CCc1cscc1C ⇌ CCc1cscc1CC + C (methane)	-2.4